Conformers, calculated (gas phase, atoms numbered as in the SMILES, hydrogens last, from a machine-learned potential, ±0.1 kcal/mol)

**CNc1snnc1O[C@H](NC(=O)C1(N(C)CF)CCC1)[N+](=O)[O-]**

conformer: shape | relative energy (kcal/mol)
1: C1-N2-C3-S4 -17°; N6-C7-O8-C9 57°; C7-O8-C9-N10 -159°; O8-C9-N10-C11 -70°; C9-N10-C11-O12 3° | 0.00
2: C1-N2-C3-S4 15°; N6-C7-O8-C9 89°; C7-O8-C9-N10 -71°; O8-C9-N10-C11 108°; C9-N10-C11-O12 0° | 3.78
3: C1-N2-C3-S4 12°; N6-C7-O8-C9 -101°; C7-O8-C9-N10 -156°; O8-C9-N10-C11 78°; C9-N10-C11-O12 8°; hydrogen bond N2-H···O12 1.94 Å | 5.05
4: C1-N2-C3-S4 19°; N6-C7-O8-C9 -3°; C7-O8-C9-N10 -73°; O8-C9-N10-C11 140°; C9-N10-C11-O12 6° | 5.27
5: C1-N2-C3-S4 -12°; N6-C7-O8-C9 -115°; C7-O8-C9-N10 -156°; O8-C9-N10-C11 85°; C9-N10-C11-O12 -5°; hydrogen bond N2-H···O12 1.93 Å | 6.55

**CNc1snnc1[P@](C)[C@H](NC(=O)N[C@@H]1CCOC1)OC**

1: C1-N2-C3-S4 15°; N6-C7-P8-C9 42°; C7-P8-C10-N11 52°; P8-C10-N11-C12 133°; C10-N11-C12-O13 9°; hydrogen bond N11-H···N6 2.07 Å | 0.00
2: C1-N2-C3-S4 15°; N6-C7-P8-C9 49°; C7-P8-C10-N11 54°; P8-C10-N11-C12 162°; C10-N11-C12-O13 -14°; hydrogen bond N11-H···N6 2.09 Å | 2.22
3: C1-N2-C3-S4 -15°; N6-C7-P8-C9 45°; C7-P8-C10-N11 54°; P8-C10-N11-C12 162°; C10-N11-C12-O13 -14°; hydrogen bond N11-H···N6 2.11 Å | 2.41
4: C1-N2-C3-S4 6°; N6-C7-P8-C9 -14°; C7-P8-C10-N11 38°; P8-C10-N11-C12 157°; C10-N11-C12-O13 -7°; hydrogen bond N2-H···O20 1.95 Å | 2.87
5: C1-N2-C3-S4 -9°; N6-C7-P8-C9 -129°; C7-P8-C10-N11 -174°; P8-C10-N11-C12 131°; C10-N11-C12-O13 11°; hydrogen bond N2-H···O20 1.87 Å | 4.25

**CNc1snnc1[P@](C)[C@@H](NC(=O)N[C@@H]1CCOC1)OC**

1: C1-N2-C3-S4 -14°; N6-C7-P8-C9 33°; C7-P8-C10-N11 36°; P8-C10-N11-C12 -111°; C10-N11-C12-O13 -31° | 0.00
2: C1-N2-C3-S4 -8°; N6-C7-P8-C9 -128°; C7-P8-C10-N11 -54°; P8-C10-N11-C12 -129°; C10-N11-C12-O13 -12°; hydrogen bond N2-H···O20 1.85 Å | 1.30
3: C1-N2-C3-S4 -12°; N6-C7-P8-C9 34°; C7-P8-C10-N11 37°; P8-C10-N11-C12 -110°; C10-N11-C12-O13 -31° | 2.55
4: C1-N2-C3-S4 -8°; N6-C7-P8-C9 -128°; C7-P8-C10-N11 -55°; P8-C10-N11-C12 -159°; C10-N11-C12-O13 7°; hydrogen bond N2-H···O20 1.84 Å | 4.36
5: C1-N2-C3-S4 -23°; N6-C7-P8-C9 19°; C7-P8-C10-N11 -58°; P8-C10-N11-C12 -136°; C10-N11-C12-O13 6° | 5.67

**COB(O)/C(=C/[Si](C)(C)CBr)c1nnn(/C(=N/O)SC)n1**

1: C1-O2-B3-O4 -1°; O2-B3-O4-H25 178°; O2-B3-C5-C6 -13°; C5-C6-Si7-C8 164°; C6-Si7-C10-Br11 -178°; hydrogen bond O4-H···N13 1.98 Å | 0.00
2: C1-O2-B3-O4 -1°; O2-B3-O4-H25 180°; O2-B3-C5-C6 -1°; C5-C6-Si7-C8 177°; C6-Si7-C10-Br11 173°; hydrogen bond O4-H···N21 1.97 Å | 0.99
3: C1-O2-B3-O4 -177°; O2-B3-O4-H25 -179°; O2-B3-C5-C6 -122°; C5-C6-Si7-C8 -73°; C6-Si7-C10-Br11 -62° | 7.43
4: C1-O2-B3-O4 170°; O2-B3-O4-H25 -177°; O2-B3-C5-C6 -38°; C5-C6-Si7-C8 39°; C6-Si7-C10-Br11 -176°; hydrogen bond O4-H···N21 2.08 Å | 10.22
5: C1-O2-B3-O4 2°; O2-B3-O4-H25 2°; O2-B3-C5-C6 17°; C5-C6-Si7-C8 158°; C6-Si7-C10-Br11 -54° | 10.37